Geometry, computed (gas phase, Å, at the energy minimum)

**CC[P@@](C)[C@H]1CC[C@H](SCNC)c2nccnc21, C13H22N3PS**

Rotational constants (GHz): 0.699, 0.209, 0.172

40
CC[P@@](C)[C@H]1CC[C@H](SCNC)c2nccnc21 C13H22N3PS
H 3.03 2.85 -0.73
C -1.82 0.15 0.68
C 2.89 0.70 -0.82
P 0.45 -2.05 1.70
C -0.59 -3.57 1.72
C 0.34 1.12 -0.17
H 3.92 0.54 -1.12
H 0.32 -2.18 -0.73
H -2.24 3.94 -0.37
H -0.50 -4.09 0.76
H 2.44 -3.31 2.26
H -1.63 -3.26 1.82
C -1.13 1.37 0.09
H 2.80 -2.06 1.07
H 0.78 -4.90 2.76
C 2.08 -2.82 1.36
H -2.65 4.00 -2.09
C -0.16 4.11 -2.99
N -0.65 4.33 -1.64
C -1.90 3.68 -1.37
H 2.02 -3.56 0.55
H 0.04 4.00 -0.98
C 0.03 -1.41 -0.01
H -0.92 -5.34 2.93
C -1.47 -1.10 -0.13
H -2.06 -1.95 0.19
N 2.13 -0.38 -0.65
C 0.86 -0.19 -0.29
H -1.49 0.02 1.71
C -0.23 -4.50 2.88
H -1.71 -0.92 -1.18
H -2.90 0.31 0.69
H -0.27 -3.97 3.83
H 0.78 4.64 -3.12
S -1.97 1.84 -1.48
H -1.22 2.23 0.75
H -0.01 3.05 -3.23
N 1.12 2.19 -0.31
H -0.88 4.52 -3.70
C 2.39 1.98 -0.62

**C=CCO/C=C/Oc1ccccc1, C11H12O2**

Rotational constants (GHz): 1.656, 0.409, 0.340

25
C=CCO/C=C/Oc1ccccc1 C11H12O2
C -0.69 2.52 1.80
C 1.21 -1.79 -2.29
H 0.85 0.83 3.12
O -0.51 -0.73 3.27
H -0.49 -2.37 2.07
H 1.85 -2.63 -2.07
C 0.47 -0.80 1.06
C -0.26 -0.04 -1.50
H 0.36 2.76 1.72
H 1.50 -1.88 -4.41
C -0.44 0.39 -2.81
C 0.57 -1.12 -1.25
H -0.34 0.87 4.43
C -1.11 1.50 2.55
C 0.18 -0.27 -3.86
C -0.20 0.65 3.38
H -2.17 1.26 2.61
H -1.09 1.23 -3.01
H 0.03 0.07 -4.88
C -0.18 -1.33 2.09
C 1.01 -1.36 -3.60
H 0.79 0.23 0.99
O 0.82 -1.62 0.01
H -1.39 3.14 1.25
H -0.77 0.46 -0.68

**C=CCO/C=C\Oc1ccccc1, C11H12O2**

Rotational constants (GHz): 1.625, 0.490, 0.454

25
C=CCO/C=C\Oc1ccccc1 C11H12O2
C -1.05 -0.22 -0.49
H -1.03 -0.74 -2.56
C -2.68 1.91 -1.22
C -1.40 -0.04 -1.82
C -0.18 -1.73 1.08
O -0.21 -1.27 -0.22
C 2.64 -1.26 0.30
H 1.50 0.93 -0.89
H 3.02 0.38 1.72
C -1.49 0.67 0.49
H -3.31 2.74 -1.50
H 0.78 -2.60 2.68
C -2.21 1.03 -2.18
H -2.48 1.16 -3.22
H 3.68 -1.54 0.13
H 2.07 -1.41 -0.61
H 1.98 2.15 0.40
H -2.66 2.42 0.87
H -1.19 0.54 1.52
C 2.56 0.16 0.76
H -1.14 -1.81 1.57
C 1.98 1.13 0.05
O 2.21 -2.17 1.33
C -2.32 1.73 0.11
C 0.92 -2.15 1.71

**C=C(C)C[C@@H](CO)SC, C7H14OS**

Rotational constants (GHz): 1.935, 0.902, 0.777

23
C=C(C)C[C@@H](CO)SC C7H14OS
H -0.68 0.14 3.27
H 0.29 -2.28 -0.16
O -1.42 0.69 3.02
S 0.90 -0.61 1.47
C -1.63 0.47 1.64
H 0.12 1.52 1.03
H -2.12 -0.49 1.46
C 0.23 -2.20 0.93
H -1.19 -0.52 -0.83
H 2.30 1.55 -2.14
H 1.99 1.57 -0.41
C 0.59 0.41 -1.54
H 0.86 -2.96 1.38
H 1.67 -0.54 -3.09
C 0.81 -0.56 -2.43
C -0.63 0.40 -0.66
H 0.98 2.52 -1.49
C 1.52 1.58 -1.39
H -2.31 1.26 1.30
H 0.13 -1.39 -2.53
C -0.34 0.55 0.83
H -0.79 -2.34 1.27
H -1.28 1.23 -0.94

**NS(=O)(=O)c1cccc(C(=O)O)c1, C7H7NO4S**

Rotational constants (GHz): 1.456, 0.433, 0.358

20
NS(=O)(=O)c1cccc(C(=O)O)c1 C7H7NO4S
C -1.64 1.14 1.09
C -1.51 -0.24 0.93
H -2.43 1.53 1.72
O 0.20 -2.70 -1.40
O 2.05 1.87 -1.83
C 0.22 1.50 -0.39
H -0.87 3.07 0.54
O -1.52 -3.08 0.37
N 0.88 -2.86 0.96
O 1.02 3.67 -0.98
C -0.78 2.00 0.43
C 1.11 2.47 -1.08
H 1.13 -0.27 -1.22
H -2.17 -0.93 1.42
C 0.36 0.13 -0.57
S -0.32 -2.47 -0.09
H 1.67 -3.26 0.48
H 0.54 -3.42 1.72
H 2.57 2.58 -2.23
C -0.50 -0.73 0.11

**CC(C)[C@@H]1CO[C@@H]([N+](=O)[O-])CCO1, C8H15NO4**

Rotational constants (GHz): 1.521, 0.501, 0.496

28
CC(C)[C@@H]1CO[C@@H]([N+](=O)[O-])CCO1 C8H15NO4
O -0.72 -2.11 -0.41
H -1.65 1.17 -1.02
H 1.23 -1.43 -0.58
H 0.94 -0.21 2.49
O -2.97 -0.91 0.27
O 0.34 0.93 -0.55
H 2.76 1.01 0.36
H -0.26 1.96 2.45
N -2.81 -1.08 -0.92
H -0.87 0.13 0.92
H 3.22 0.71 2.04
C 1.11 0.48 1.65
H 0.94 2.60 1.32
H 1.42 2.17 2.96
H -1.74 -2.38 -2.11
C -0.70 0.90 -1.50
H -1.47 -0.27 -3.10
H -0.46 1.68 -2.22
C 0.40 -1.40 0.13
C 0.78 1.89 2.12
C -0.83 -0.43 -2.23
C 2.57 0.38 1.23
C -1.44 -1.57 -1.44
H 0.15 -0.75 -2.60
O -3.64 -0.87 -1.79
H 0.67 -1.99 1.00
C 0.15 0.04 0.55
H 2.86 -0.64 0.98